Calculated positions (Å), displacements from the relaxed shape (Å), forces (eV/Å, ±0.009) and work on the way back, half of force times distance (eV), distorted molecules. Atoms in the order of the SMILES, hydrogens last

OB(O)c1cc(-c2ccncc2)[nH]n1

{"atoms": ["O", "B", "O", "C", "C", "C", "C", "C", "C", "N", "C", "C", "N", "N", "H", "H", "H", "H", "H", "H", "H", "H"],
 "positions": [[-0.174, -4.73, -0.293], [-0.262, -3.683, 0.571], [-0.489, -3.979, 1.91], [-0.113, -2.219, 0.061], [-0.167, -0.982, 0.74], [0.036, -0.019, -0.227], [0.094, 1.438, -0.147], [-0.539, 2.115, 0.895], [-0.46, 3.5, 0.945], [0.186, 4.244, 0.042], [0.788, 3.589, -0.951], [0.777, 2.206, -1.088], [0.196, -0.698, -1.393], [0.101, -2.023, -1.248], [-0.017, -4.419, -1.188], [-0.556, -4.841, 2.089], [-0.307, -0.827, 1.794], [-1.095, 1.574, 1.646], [-0.946, 4.04, 1.746], [1.316, 4.2, -1.673], [1.32, 1.749, -1.904], [0.306, -0.312, -2.313]],
 "displacements": [[0.0, 0.0, 0.0], [0.0, 0.0, 0.0], [-0.007, -0.075, 0.016], [0.0, 0.0, 0.0], [0.0, 0.0, 0.0], [0.0, 0.0, 0.0], [0.0, 0.0, 0.0], [0.0, 0.0, 0.0], [0.0, 0.0, 0.0], [0.0, 0.0, 0.0], [0.0, 0.0, 0.0], [0.0, 0.0, 0.0], [0.0, 0.0, 0.0], [0.0, 0.0, 0.0], [0.0, 0.0, 0.0], [0.0, 0.0, 0.0], [0.0, 0.0, 0.0], [0.0, 0.0, 0.0], [0.0, 0.0, 0.0], [0.0, 0.0, 0.0], [0.0, 0.0, 0.0], [0.0, 0.0, 0.0]],
 "forces": [[0.021, 0.129, -0.098], [-0.182, -0.787, 0.998], [0.569, 5.73, -1.964], [-0.05, 0.002, 0.222], [0.006, -0.026, -0.025], [-0.011, 0.035, 0.004], [0.0, -0.017, 0.014], [0.005, 0.032, -0.002], [0.001, -0.025, -0.004], [-0.015, 0.009, 0.026], [0.029, 0.011, -0.05], [0.016, 0.008, -0.021], [-0.01, -0.036, 0.047], [0.008, -0.041, -0.022], [0.005, -0.008, -0.037], [-0.363, -5.002, 0.866], [-0.004, 0.005, 0.019], [-0.005, -0.007, 0.008], [0.001, 0.004, -0.003], [-0.014, -0.019, 0.018], [-0.01, 0.004, 0.014], [0.004, 0.001, -0.013]],
 "work": [[0.0], [0.0], [0.233], [0.0], [0.0], [0.0], [0.0], [0.0], [0.0], [0.0], [0.0], [0.0], [0.0], [0.0], [0.0], [0.0], [0.0], [0.0], [0.0], [0.0], [0.0], [0.0]]}

Sum of the work: 0.233 eV. Energy above the relaxed shape: 0.213 eV

CC(C)CC(=O)OC(=O)CO

{"atoms": ["C", "C", "C", "C", "C", "O", "O", "C", "O", "C", "O", "H", "H", "H", "H", "H", "H", "H", "H", "H", "H", "H", "H"],
 "positions": [[-0.012, -0.639, 3.082], [-0.572, 0.331, 1.957], [0.505, 1.525, 1.824], [-0.596, -0.615, 0.569], [-1.282, 0.187, -0.496], [-1.888, 1.095, -0.569], [-0.934, -0.325, -1.717], [0.251, -0.059, -2.328], [1.047, 0.589, -1.852], [0.379, -0.783, -3.625], [1.581, -0.524, -4.059], [-0.697, -1.585, 3.159], [0.92, -1.055, 2.917], [0.01, -0.086, 4.023], [-1.552, 0.502, 2.094], [1.312, 1.24, 1.521], [0.381, 2.067, 2.712], [0.128, 2.073, 1.191], [0.551, -0.722, 0.386], [-1.058, -1.483, 0.852], [0.181, -1.855, -3.403], [-0.366, -0.486, -4.259], [2.052, 0.133, -3.543]],
 "displacements": [[0.029, 0.003, 0.035], [-0.044, 0.054, 0.022], [0.146, 0.014, 0.003], [-0.036, -0.12, -0.052], [-0.048, -0.055, -0.003], [0.097, -0.06, -0.146], [0.067, 0.028, 0.054], [0.052, 0.036, -0.013], [0.013, -0.021, -0.044], [-0.001, -0.006, 0.019], [-0.068, -0.012, 0.11], [-0.014, -0.068, 0.005], [-0.053, -0.064, 0.076], [0.032, 0.031, 0.022], [-0.006, -0.096, -0.067], [-0.07, 0.018, -0.049], [-0.003, 0.019, -0.057], [0.126, -0.12, 0.138], [0.102, 0.039, 0.083], [0.053, -0.049, 0.12], [-0.058, -0.005, 0.098], [0.042, -0.06, 0.054], [-0.019, 0.021, 0.024]],
 "forces": [[-4.033, -0.177, -0.138], [6.048, -3.478, -1.539], [-8.86, -3.49, 7.671], [3.033, 4.643, 2.595], [7.226, -8.381, -0.292], [-7.069, 9.751, 1.629], [0.439, -2.298, -2.94], [-6.096, -3.994, -1.05], [5.371, 4.339, 2.749], [-1.194, -1.433, 3.271], [4.204, -0.018, -2.798], [0.913, 1.788, 0.222], [2.082, -0.329, -0.75], [-0.104, -0.328, 0.078], [-3.138, 1.601, 0.968], [9.339, -3.455, -2.501], [0.901, 0.578, 1.505], [-3.604, 5.919, -6.806], [-2.287, -0.226, -0.405], [-1.092, -2.279, 0.158], [0.336, 0.378, -0.138], [-2.102, 0.904, -1.779], [-0.312, -0.015, 0.291]],
 "work": [[0.061], [0.244], [0.66], [0.401], [-0.057], [0.754], [0.097], [0.224], [0.071], [-0.036], [0.297], [0.067], [0.073], [0.006], [0.1], [0.297], [0.039], [1.052], [0.138], [-0.036], [0.017], [0.119], [-0.006]]}

Sum of the work: 4.579 eV. Energy above the relaxed shape: 4.370 eV

CN(C[N+](=O)[O-])C(=O)CN

{"atoms": ["C", "N", "C", "N", "O", "O", "C", "O", "C", "N", "H", "H", "H", "H", "H", "H", "H", "H", "H"],
 "positions": [[-1.607, 0.39, 0.495], [-0.56, 0.211, -0.45], [-0.81, -0.586, -1.594], [-0.725, -2.111, -1.248], [-0.539, -2.405, -0.1], [-1.084, -2.84, -2.218], [0.787, 0.355, -0.104], [1.661, 0.011, -0.836], [1.086, 1.016, 1.236], [2.451, 1.159, 1.567], [-1.748, -0.457, 1.172], [-1.485, 1.334, 1.087], [-2.567, 0.503, -0.132], [-1.792, -0.388, -2.007], [-0.046, -0.495, -2.336], [0.542, 0.523, 2.027], [0.623, 2.044, 1.219], [2.955, 1.629, 0.811], [2.897, 0.23, 1.572]],
 "displacements": [[0.029, -0.013, 0.015], [-0.01, 0.01, 0.015], [-0.008, 0.014, 0.004], [0.065, -0.018, 0.018], [-0.009, 0.026, 0.026], [-0.029, -0.005, -0.023], [0.009, 0.0, 0.007], [-0.012, 0.027, 0.008], [0.025, -0.02, 0.015], [-0.014, 0.007, 0.026], [-0.012, -0.018, 0.005], [-0.005, 0.019, 0.04], [-0.005, -0.01, -0.054], [-0.004, 0.033, 0.007], [-0.019, -0.012, 0.01], [-0.015, 0.044, 0.014], [0.013, 0.014, 0.01], [0.01, 0.024, 0.037], [0.026, 0.003, -0.02]],
 "forces": [[-2.329, 1.079, -0.13], [1.377, -0.261, -0.645], [0.389, -0.287, 0.625], [-2.37, 0.444, -2.508], [0.468, -0.839, 0.349], [1.166, 0.848, 2.129], [-1.358, 0.485, 1.043], [1.254, -0.568, -1.121], [-1.531, 1.51, -0.372], [1.76, -0.742, -0.249], [0.111, 0.063, -0.041], [-0.069, -0.915, -0.605], [1.244, -0.097, 1.192], [-0.077, -0.364, 0.067], [0.366, 0.353, -0.342], [-0.052, -0.417, 0.27], [0.339, -0.838, -0.131], [-0.354, -0.02, 0.294], [-0.334, 0.568, 0.174]],
 "work": [[0.042], [0.013], [0.002], [0.104], [0.008], [0.044], [0.002], [0.02], [0.037], [0.018], [0.001], [0.021], [0.035], [0.006], [0.007], [0.007], [0.004], [-0.003], [0.005]]}

Sum of the work: 0.373 eV. Energy above the relaxed shape: 0.383 eV